# Computed geometry and vibrations (isolated molecules, Å, at the energy minimum)

## C=C[C@]12CC[C@@H](C)C[C@]13NCC[C@@H](F)C[C@H]3CN[C@@H](S)C2, C17H29FN2S

Vibrational wavenumbers, cm⁻¹: 53, 62, 96, 99, 119, 138, 147, 161, 177, 202, 226, 230, 242, 250, 266, 274, 289, 291, 319, 326, 342, 367, 390, 398, 420, 438, 457, 458, 468, 492, 506, 513, 546, 574, 610, 634, 677, 696, 711, 739, 796, 805, 827, 836, 853, 863, 873, 889, 935, 942, 946, 955, 965, 972, 985, 1000, 1015, 1023, 1030, 1038, 1045, 1062, 1071, 1096, 1107, 1119, 1123, 1130, 1147, 1153, 1172, 1185, 1200, 1205, 1206, 1226, 1231, 1241, 1266, 1276, 1290, 1298, 1302, 1309, 1320, 1329, 1335, 1346, 1350, 1362, 1366, 1379, 1385, 1386, 1394, 1399, 1405, 1409, 1414, 1425, 1428, 1458, 1481, 1485, 1489, 1494, 1496, 1499, 1503, 1507, 1508, 1511, 1521, 1540, 1679, 2712, 3012, 3015, 3022, 3024, 3025, 3027, 3028, 3032, 3039, 3043, 3048, 3064, 3069, 3072, 3073, 3076, 3079, 3083, 3085, 3098, 3100, 3106, 3106, 3146, 3174, 3232, 3545, 3607
Zero-point energy: 279.9 kcal/mol
Entropy at 298.15 K (vibrations below 60 cm^-1 counted as 60): 596.2 J/(mol K)
Rotational constants (GHz): 0.361, 0.237, 0.191

50
C17H29FN2S
C -1.4866 2.9568 -1.4657
C -1.5112 1.7326 -0.9352
C -0.5180 0.6139 -1.1689
C -1.1950 -0.4089 -2.1234
C -0.4113 -1.7096 -2.3021
C -0.0093 -2.3634 -0.9820
C 0.8834 -3.5721 -1.2227
C 0.6858 -1.3418 -0.0861
C -0.1873 -0.1068 0.1980
N -1.5044 -0.4895 0.7582
C -1.5526 -1.4154 1.8910
C -1.8315 -0.6785 3.1941
C -1.0612 0.6239 3.2433
F -0.9752 1.0177 4.5860
C 0.3445 0.5234 2.6832
C 0.4942 0.8719 1.1919
C 2.0103 1.0999 1.0136
N 2.5578 1.4166 -0.2988
C 1.6593 2.0841 -1.2061
S 2.6104 2.9288 -2.5199
C 0.7060 1.1396 -1.9361
H -2.2836 3.6540 -1.2495
H -0.6986 3.3120 -2.1158
H -2.3380 1.4745 -0.2857
H -1.3252 0.0816 -3.0902
H -2.2100 -0.6318 -1.7841
H 0.4962 -1.5192 -2.8814
H -1.0062 -2.4083 -2.8945
H -0.9156 -2.7094 -0.4741
H 0.3875 -4.3077 -1.8566
H 1.1501 -4.0589 -0.2842
H 1.8078 -3.2717 -1.7197
H 1.6150 -1.0352 -0.5703
H 0.9854 -1.8151 0.8523
H -2.0675 -0.8687 0.0165
H -0.6319 -1.9955 1.9858
H -2.3476 -2.1391 1.7091
H -2.8966 -0.4751 3.3029
H -1.5194 -1.2882 4.0444
H -1.6029 1.4175 2.7297
H 0.7738 -0.4587 2.9018
H 0.9424 1.2477 3.2396
H -0.0097 1.8342 1.0559
H 2.5491 0.2253 1.3837
H 2.2631 1.9193 1.6918
H 2.9467 0.6016 -0.7510
H 1.1122 2.8420 -0.6485
H 3.4826 3.5091 -1.6893
H 1.3137 0.3095 -2.2989
H 0.3189 1.6313 -2.8318

## C=C[C@]12CC[C@H](CC(C)(C)C)C[C@@H]1C[C@H](COc1cnon1)CO2, C19H30N2O3

Vibrational wavenumbers, cm⁻¹: 23, 25, 36, 46, 53, 65, 91, 98, 129, 148, 173, 180, 202, 221, 228, 242, 264, 269, 282, 288, 311, 326, 336, 348, 352, 360, 375, 401, 413, 427, 450, 465, 486, 493, 501, 528, 572, 590, 612, 643, 694, 702, 709, 762, 772, 819, 863, 868, 883, 885, 889, 898, 917, 934, 949, 950, 952, 954, 960, 960, 963, 1000, 1006, 1010, 1023, 1028, 1043, 1049, 1061, 1069, 1076, 1086, 1099, 1112, 1137, 1142, 1155, 1171, 1175, 1185, 1195, 1215, 1218, 1231, 1245, 1261, 1276, 1287, 1292, 1301, 1310, 1315, 1320, 1330, 1336, 1342, 1358, 1374, 1386, 1390, 1398, 1400, 1402, 1404, 1407, 1413, 1429, 1432, 1445, 1470, 1484, 1488, 1489, 1491, 1492, 1494, 1496, 1504, 1506, 1510, 1514, 1516, 1520, 1524, 1634, 1680, 2994, 3000, 3006, 3010, 3011, 3020, 3021, 3021, 3026, 3028, 3033, 3034, 3040, 3043, 3070, 3074, 3080, 3087, 3093, 3095, 3096, 3096, 3098, 3101, 3101, 3104, 3145, 3171, 3239, 3282
Zero-point energy: 296.9 kcal/mol
Entropy at 298.15 K (vibrations below 60 cm^-1 counted as 60): 670.2 J/(mol K)
Rotational constants (GHz): 0.362, 0.099, 0.082

54
C19H30N2O3
C -3.7275 -0.9311 1.4205
C -2.6372 -0.6183 0.7227
C -1.5494 0.3048 1.2334
C -1.9072 1.7499 0.8984
C -1.8927 1.9942 -0.6074
C -0.5461 1.6434 -1.2452
C -0.5781 1.8637 -2.7645
C 0.6611 2.5171 -3.3976
C 0.4775 2.5037 -4.9141
C 0.7874 3.9668 -2.9319
C 1.9392 1.7581 -3.0484
C -0.1507 0.2112 -0.8768
C -0.1726 -0.0056 0.6306
C 0.3029 -1.3788 1.0775
C 0.3370 -1.4217 2.6022
C 0.6901 -2.7890 3.1348
O 2.0253 -3.0967 2.6948
C 2.4718 -4.2898 3.0671
C 3.7583 -4.8121 2.7550
N 3.8562 -5.9965 3.2759
O 2.6668 -6.2327 3.9071
N 1.8075 -5.1612 3.7719
C -1.0195 -1.0055 3.1616
O -1.4584 0.2456 2.6594
H -3.8689 -0.5640 2.4285
H -4.4960 -1.5631 0.9994
H -2.5307 -1.0054 -0.2829
H -2.8853 1.9768 1.3238
H -1.1711 2.3922 1.3888
H -2.6809 1.4059 -1.0877
H -2.1226 3.0422 -0.8092
H 0.2007 2.3114 -0.8015
H -0.7539 0.9014 -3.2573
H -1.4376 2.4930 -3.0169
H -0.4362 3.0279 -5.1988
H 1.3165 2.9929 -5.4113
H 0.4115 1.4809 -5.2883
H 0.9172 4.0356 -1.8514
H 1.6507 4.4430 -3.3992
H -0.1019 4.5385 -3.2033
H 1.8731 0.7142 -3.3598
H 2.7935 2.2073 -3.5574
H 2.1422 1.7831 -1.9770
H 0.8486 -0.0156 -1.2540
H -0.8290 -0.4874 -1.3763
H 0.5026 0.7350 1.0771
H 1.2922 -1.5917 0.6698
H -0.3768 -2.1536 0.7047
H 1.0878 -0.7091 2.9557
H 0.0108 -3.5549 2.7541
H 0.6668 -2.8230 4.2258
H 4.5611 -4.3680 2.1954
H -1.7573 -1.7840 2.9393
H -0.9691 -0.8815 4.2427

## C=C[C@]12CC[C@H](CC(C)(C)C)C[C@@H]1C[C@@H](COc1cnon1)CO2, C19H30N2O3

Vibrational wavenumbers, cm⁻¹: 14, 26, 35, 43, 58, 68, 87, 97, 124, 151, 171, 189, 216, 226, 233, 248, 262, 275, 281, 309, 320, 325, 346, 351, 352, 372, 378, 401, 412, 429, 449, 462, 494, 496, 513, 526, 573, 600, 612, 686, 698, 709, 723, 762, 764, 819, 850, 862, 877, 882, 889, 906, 917, 932, 943, 949, 952, 952, 959, 960, 970, 979, 1005, 1009, 1016, 1020, 1033, 1045, 1048, 1051, 1074, 1085, 1096, 1104, 1121, 1132, 1153, 1160, 1172, 1181, 1198, 1216, 1220, 1233, 1246, 1258, 1274, 1286, 1291, 1299, 1308, 1313, 1322, 1332, 1339, 1354, 1359, 1376, 1379, 1388, 1389, 1399, 1401, 1405, 1409, 1412, 1429, 1429, 1445, 1469, 1484, 1488, 1489, 1491, 1492, 1494, 1496, 1505, 1506, 1511, 1514, 1516, 1524, 1524, 1634, 1680, 2999, 3004, 3006, 3020, 3021, 3022, 3026, 3027, 3029, 3032, 3033, 3043, 3046, 3053, 3069, 3075, 3087, 3092, 3092, 3096, 3097, 3099, 3102, 3102, 3106, 3110, 3145, 3171, 3240, 3284
Zero-point energy: 297.1 kcal/mol
Entropy at 298.15 K (vibrations below 60 cm^-1 counted as 60): 666.2 J/(mol K)
Rotational constants (GHz): 0.254, 0.150, 0.105

54
C19H30N2O3
C 2.3836 3.7567 -0.8297
C 1.9661 2.4977 -0.7108
C 0.6003 2.1138 -0.1764
C 0.6505 2.0341 1.3464
C 1.5408 0.8867 1.8149
C 1.1012 -0.4657 1.2474
C 2.0281 -1.5955 1.7179
C 1.3550 -2.9150 2.1303
C 0.5233 -2.7101 3.3957
C 0.4621 -3.4630 1.0193
C 2.4542 -3.9337 2.4268
C 1.0076 -0.3853 -0.2787
C 0.1066 0.7635 -0.7139
C -0.1332 0.8457 -2.2137
C -1.1104 1.9812 -2.5316
C -2.5235 1.6950 -2.0673
O -2.9395 0.4438 -2.6473
C -4.1521 0.0408 -2.2891
C -4.7698 -1.1677 -2.7182
N -5.9440 -1.2442 -2.1712
O -6.0821 -0.1167 -1.4114
N -4.9587 0.6810 -1.4910
C -0.6191 3.2703 -1.8781
O -0.3694 3.1202 -0.4870
H 1.7341 4.5853 -0.5804
H 3.3792 3.9825 -1.1828
H 2.6441 1.6944 -0.9709
H 1.0015 2.9894 1.7382
H -0.3722 1.8823 1.7018
H 2.5786 1.0775 1.5240
H 1.5292 0.8381 2.9057
H 0.0888 -0.6538 1.6228
H 2.6085 -1.2480 2.5785
H 2.7569 -1.8082 0.9281
H -0.2790 -1.9881 3.2424
H 1.1488 -2.3524 4.2154
H 0.0659 -3.6508 3.7064
H 1.0317 -3.6227 0.1021
H 0.0327 -4.4200 1.3194
H -0.3632 -2.7864 0.7957
H 3.1179 -3.5718 3.2137
H 3.0569 -4.1243 1.5375
H 2.0257 -4.8818 2.7551
H 0.6141 -1.3188 -0.6856
H 2.0125 -0.2711 -0.6970
H -0.8607 0.6018 -0.2246
H -0.5189 -0.1023 -2.5901
H 0.8125 1.0391 -2.7289
H -1.1383 2.1431 -3.6123
H -3.2087 2.4769 -2.3987
H -2.5945 1.6234 -0.9824
H -4.3962 -1.9331 -3.3736
H -1.3696 4.0574 -1.9514
H 0.2841 3.6090 -2.3913